## Vibrations of C(=N\c1ccc2c(n1)NCS2)/[C@@]12CCC[C@H]1CCCNCC2, C17H24N4S, calculated (isolated molecules, harmonic)

Vibrational wavenumbers, cm⁻¹: 13, 30, 41, 54, 72, 99, 125, 139, 145, 173, 183, 200, 239, 251, 264, 292, 318, 332, 353, 389, 399, 424, 433, 456, 460, 491, 503, 512, 540, 559, 602, 642, 656, 687, 698, 706, 734, 758, 774, 802, 822, 836, 845, 852, 856, 897, 917, 923, 946, 958, 968, 972, 989, 1011, 1021, 1034, 1046, 1052, 1073, 1088, 1091, 1096, 1103, 1134, 1136, 1147, 1177, 1194, 1201, 1213, 1223, 1241, 1249, 1261, 1263, 1277, 1286, 1306, 1312, 1314, 1331, 1334, 1335, 1342, 1353, 1380, 1382, 1388, 1397, 1403, 1405, 1414, 1424, 1461, 1465, 1480, 1482, 1490, 1494, 1495, 1499, 1501, 1507, 1523, 1529, 1620, 1631, 1683, 2951, 3009, 3010, 3017, 3022, 3028, 3032, 3039, 3042, 3055, 3058, 3062, 3062, 3067, 3070, 3082, 3084, 3092, 3111, 3124, 3198, 3225, 3579, 3597
Zero-point energy: 1042.2 kJ/mol
Entropy at 298.15 K (vibrations below 60 cm^-1 counted as 60): 603.9 J/(mol K)
Rotational constants (GHz): 0.480, 0.126, 0.123